Computed forces (meV/Å, ±9) and positions (Å), distorted molecules. Atoms in the order of the SMILES, hydrogens last

# CC(C)[C@@H]1C[C@@H]1Cc1ccccc1

Energy above the relaxed shape: 502 meV

atom Fx Fy Fz x y z
C1 -1888 -12 -147 -0.271 0.362 -1.947
C2 720 194 -935 0.887 0.989 -1.231
C3 -365 410 1893 1.702 1.843 -2.254
C4 152 412 -320 0.419 1.824 -0.067
C5 913 -339 -429 1.394 2.280 0.996
C6 -908 1029 297 0.304 1.308 1.333
C7 -311 -2656 -1462 0.664 -0.070 1.698
C8 515 3094 1535 -0.362 -1.189 1.228
C9 -438 -111 -299 0.069 -2.336 0.608
C10 622 403 255 -0.880 -3.262 0.182
C11 -2206 -1549 -557 -2.215 -3.010 0.410
C12 2588 1108 592 -2.671 -1.861 1.035
C13 -952 -1592 -759 -1.710 -0.904 1.474
H14 513 -308 -161 -0.017 -0.236 -2.808
H15 336 -86 341 -0.956 1.127 -2.366
H16 337 206 -154 -0.899 -0.264 -1.290
H17 57 175 149 1.534 0.175 -0.887
H18 98 200 125 2.565 2.267 -1.748
H19 71 -786 -951 2.093 1.287 -3.063
H20 -88 -31 -137 1.099 2.674 -2.614
H21 300 -323 72 -0.335 2.572 -0.342
H22 -25 132 223 1.342 3.305 1.312
H23 -931 355 38 2.426 1.864 0.939
H24 505 -331 -227 -0.544 1.743 1.889
H25 78 -33 932 0.816 -0.164 2.748
H26 116 418 173 1.595 -0.392 1.218
H27 160 -183 13 1.120 -2.459 0.408
H28 -67 -454 -251 -0.544 -4.151 -0.304
H29 1151 1033 341 -2.991 -3.780 0.096
H30 -1480 -69 16 -3.671 -1.659 1.257
H31 429 -304 -210 -2.066 0.000 1.976

# C[Si](C)(C)CSSC[C@@H]1CO1

Energy above the relaxed shape: 1335 meV

atom Fx Fy Fz x y z
C1 1879 -459 3008 -1.359 -0.725 -1.852
Si2 2108 93 -1230 -1.920 0.339 -0.413
C3 -4358 -41 1360 -2.640 1.860 -1.067
C4 -3651 1389 1678 -3.014 -0.592 0.620
C5 1377 -2311 -1472 -0.422 0.799 0.647
S6 305 99 381 0.760 1.769 -0.312
S7 -1140 610 -321 2.439 2.020 0.891
C8 1265 32 -1714 3.382 0.567 0.535
C9 -527 -4115 -3257 2.950 -0.624 1.244
C10 -1405 4400 1849 3.170 -2.083 0.608
O11 363 -214 -524 1.903 -1.391 0.608
H12 -1613 -969 -1344 -2.178 -1.089 -2.359
H13 -898 444 -390 -0.714 -1.548 -1.430
H14 650 912 -1154 -0.684 -0.201 -2.460
H15 1491 1290 -1511 -2.037 2.475 -1.623
H16 590 -520 -543 -3.066 2.494 -0.236
H17 1484 286 424 -3.605 1.609 -1.642
H18 1311 -2240 851 -2.571 -1.439 0.988
H19 608 -418 -1227 -3.392 -0.046 1.553
H20 441 225 -70 -3.947 -0.932 0.133
H21 -602 1025 -415 0.082 -0.151 1.004
H22 -622 1373 1995 -0.775 1.333 1.452
H23 334 240 -152 4.370 0.799 0.925
H24 -199 218 1609 3.472 0.391 -0.594
H25 87 314 2406 2.750 -0.602 2.249
H26 470 -129 -1163 3.693 -2.144 -0.297
H27 255 -1533 927 3.195 -2.838 1.316

# C=C/C=C/c1ccc(C)cc1

Energy above the relaxed shape: 3011 meV

atom Fx Fy Fz x y z
C1 966 -2083 -378 1.031 4.756 1.034
C2 -673 1819 -693 0.130 3.725 0.956
C3 -6102 294 1856 0.449 2.393 0.470
C4 10198 2937 -1290 -0.622 1.455 0.444
C5 315 -9550 -2063 -0.394 0.184 0.100
C6 949 3711 520 0.827 -0.554 -0.144
C7 -1055 2217 1048 0.996 -1.865 -0.556
C8 -1474 -3418 -318 -0.086 -2.648 -0.631
C9 1714 2675 -6733 -0.033 -4.151 -0.901
C10 -4610 -2445 -543 -1.313 -2.087 -0.388
C11 -1267 6214 1110 -1.483 -0.811 -0.054
H12 -245 -22 101 0.827 5.780 1.288
H13 -1098 652 280 2.098 4.464 0.819
H14 1339 -499 84 -0.966 3.983 1.072
H15 3131 -999 -745 1.420 2.155 0.376
H16 -7650 2579 1957 -1.488 1.705 0.675
H17 -240 -704 -243 1.729 0.076 -0.003
H18 2422 -847 -393 1.931 -2.241 -0.701
H19 -347 -2609 3988 -0.099 -4.742 -0.120
H20 938 452 1169 -0.831 -4.449 -1.667
H21 -1884 264 1241 0.982 -4.374 -1.466
H22 3224 1091 301 -2.389 -2.680 -0.512
H23 1446 -1728 -257 -2.504 -0.262 0.077